Computed reaction enthalpies from bond strengths (gas phase, 298.15 K, bond dissociation enthalpies in kJ/mol, from a machine-learned potential, ±2 kJ/mol):

NC(O)CC(=O)O + C → CO + NCCC(=O)O
Broken: O-C in NC(O)CC(=O)O 398.0, C-H in C 438.0
Formed: O-C in CO 384.1, C-H in NCCC(=O)O 385.9
ΔH = 836.0 - 770.0 = 66.0 kJ/mol

OCc1cscc1Br + Cl → ClCc1cscc1Br + O
Broken: C-O in OCc1cscc1Br 343.4, Cl-H in Cl 431.1
Formed: C-Cl in ClCc1cscc1Br 299.3, O-H in O 496.4
ΔH = 774.5 - 795.7 = -21.2 kJ/mol